Computed electron affinities of radicals (gas phase, 298.15 K, ±0.5 kcal/mol):

radical: anion | electron affinity (kcal/mol)
- CC(C)[CH]C(=O)OCCc1ccccc1: CC(C)[CH-]C(=O)OCCc1ccccc1 | 41.6
- COC(=O)c1cccc(C(=O)O[CH]C(=O)O)c1: COC(=O)c1cccc(C(=O)O[CH-]C(=O)O)c1 | 46.8
- N#C[CH]COB(O)O: N#C[CH-]COB(O)O | 52.1
- NC(=O)c1cocc1[O]: NC(=O)c1cocc1[O-] | 58.4
- [C]#CC(C)CCCl: [C-]#CC(C)CCCl | 72.9
- [NH]C(=O)c1cocc1O: [NH-]C(=O)c1cocc1O | 83.9
- N#CCCOB([O])O: N#CCCOB([O-])O | 87.9
- COC(=O)c1cccc(C(=O)OCC([O])=O)c1: COC(=O)c1cccc(C(=O)OCC(=O)[O-])c1 | 90.8